**Calculated bond dissociation enthalpies (gas phase, 298.15 K, some bonds left out, machine-learned potential, ±2 kJ/mol)**

Cc1cc(=O)[nH]c(=O)[nH]1:

bond: radicals formed; bond dissociation enthalpy (kJ/mol)
- C-C: [CH3] + O=c1c[c][nH]c(=O)[nH]1; 449
- C-H: [CH2]c1cc(=O)[nH]c(=O)[nH]1 + [H]; 380
- C-H: Cc1[c]c(=O)[nH]c(=O)[nH]1 + [H]; 500
- N-H: CC1=CC(=O)[N]C(=O)N1 + [H]; 511

Cc1ccc(-c2cc(=O)[nH]c(=O)[nH]2)cc1:

- C-C: [CH3] + O=c1cc(-c2cc[c]cc2)[nH]c(=O)[nH]1; 436
- C-C: Cc1cc[c]cc1 + O=c1c[c][nH]c(=O)[nH]1; 506
- C-H: [CH2]c1ccc(-c2cc(=O)[nH]c(=O)[nH]2)cc1 + [H]; 373
- C-H: Cc1[c]cc(-c2cc(=O)[nH]c(=O)[nH]2)cc1 + [H]; 473
- C-H: Cc1c[c]c(-c2cc(=O)[nH]c(=O)[nH]2)cc1 + [H]; 474
- C-H: Cc1ccc(-c2[c]c(=O)[nH]c(=O)[nH]2)cc1 + [H]; 499
- N-H: Cc1ccc(C2=CC(=O)[N]C(=O)N2)cc1 + [H]; 508
- N-H: Cc1ccc(C2=CC(=O)NC(=O)[N]2)cc1 + [H]; 419

N#CCc1cc(=O)[nH]c(=O)[nH]1:

- C-C: [C]#N + [CH2]c1cc(=O)[nH]c(=O)[nH]1; 437
- C-C: [CH2]C#N + O=c1c[c][nH]c(=O)[nH]1; 398
- C-H: N#C[CH]c1cc(=O)[nH]c(=O)[nH]1 + [H]; 345
- C-H: N#CCc1[c]c(=O)[nH]c(=O)[nH]1 + [H]; 501
- N-H: N#CCC1=CC(=O)[N]C(=O)N1 + [H]; 512
- N-H: N#CCC1=CC(=O)NC(=O)[N]1 + [H]; 417

N#Cc1ccc(-c2cc(=O)[nH]c(=O)[nH]2)cc1:

- C-C: [C]#N + O=c1cc(-c2cc[c]cc2)[nH]c(=O)[nH]1; 553
- C-C: N#Cc1cc[c]cc1 + O=c1c[c][nH]c(=O)[nH]1; 497
- C-H: N#Cc1[c]cc(-c2cc(=O)[nH]c(=O)[nH]2)cc1 + [H]; 481
- C-H: N#Cc1c[c]c(-c2cc(=O)[nH]c(=O)[nH]2)cc1 + [H]; 472
- C-H: N#Cc1ccc(-c2[c]c(=O)[nH]c(=O)[nH]2)cc1 + [H]; 499
- N-H: N#Cc1ccc(C2=CC(=O)[N]C(=O)N2)cc1 + [H]; 510
- N-H: N#Cc1ccc(C2=CC(=O)NC(=O)[N]2)cc1 + [H]; 418